Computed bond strengths (isolated molecules, 298.15 K, some bonds left out, ±0.4 kcal/mol)

CC(=NO)N(C)C

| bond | radicals formed | bond dissociation enthalpy (kcal/mol) |
| --- | --- | --- |
| C-C | [CH3] (methyl radical) + CN(C)[C]=NO | 96.1 |
| N-O | CC(=[N])N(C)C + [OH] (hydroxyl radical) | 61.7 |
| C-N | C[C]=NO + C[N]C | 90.7 |
| C-N | C[N]C(C)=NO + [CH3] (methyl radical) | 69.6 |
| C-H | [CH2]C(=NO)N(C)C + [H] (hydrogen atom) | 92.5 |
| O-H | CC(=N[O])N(C)C + [H] (hydrogen atom) | 86.5 |
| C-H | [CH2]N(C)C(C)=NO + [H] (hydrogen atom) | 93.5 |

C#CCOC(=O)CC#N

| bond | radicals formed | bond dissociation enthalpy (kcal/mol) |
| --- | --- | --- |
| C-C | [C]#C + [CH2]OC(=O)CC#N | 121.4 |
| C-O | C#C[CH2] + N#CCC([O])=O | 76.5 |
| C-O | C#CC[O] + N#CC[C]=O | 100.4 |
| C-C | C#CCO[C]=O + [CH2]C#N | 82.8 |
| C-C | C#CCOC([CH2])=O + [C]#N | 112.4 |
| C-H | [C]#CCOC(=O)CC#N + [H] (hydrogen atom) | 133.9 |
| C-H | C#C[CH]OC(=O)CC#N + [H] (hydrogen atom) | 88.1 |
| C-H | C#CCOC(=O)[CH]C#N + [H] (hydrogen atom) | 91.1 |

C=C(C)CO

| bond | radicals formed | bond dissociation enthalpy (kcal/mol) |
| --- | --- | --- |
| C-C | C=[C]CO + [CH3] (methyl radical) | 100.6 |
| C-C | C=[C]C + [CH2]O | 95.2 |
| C-O | [CH2]C(=C)C + [OH] (hydroxyl radical) | 80.8 |
| C-H | [CH]=C(C)CO + [H] (hydrogen atom) | 112.0 |
| C-H | [CH2]C(=C)CO + [H] (hydrogen atom) | 89.1 |
| C-H | C=C(C)[CH]O + [H] (hydrogen atom) | 81.6 |
| O-H | C=C(C)C[O] + [H] (hydrogen atom) | 105.3 |

CC#CCOC=CS

| bond | radicals formed | bond dissociation enthalpy (kcal/mol) |
| --- | --- | --- |
| C-C | [CH3] (methyl radical) + [C]#CCOC=CS | 126.4 |
| C-C | [C]#CC + [CH2]OC=CS | 119.6 |
| C-O | [CH2]C#CC + [O]C=CS | 39.6 |
| C-O | CC#CC[O] + [CH]=CS | 100.6 |
| C-S | [CH]=COCC#CC + [SH] (sulfanyl radical) | 87.4 |
| C-H | [CH2]C#CCOC=CS + [H] (hydrogen atom) | 91.5 |
| C-H | CC#C[CH]OC=CS + [H] (hydrogen atom) | 85.0 |
| C-H | CC#CCO[C]=CS + [H] (hydrogen atom) | 109.3 |
| C-H | CC#CCOC=[C]S + [H] (hydrogen atom) | 104.4 |
| S-H | CC#CCOC=C[S] + [H] (hydrogen atom) | 75.9 |

NCOO

| bond | radicals formed | bond dissociation enthalpy (kcal/mol) |
| --- | --- | --- |
| C-O | [CH2]N + [O]O | 69.5 |
| O-O | NC[O] + [OH] (hydroxyl radical) | 45.0 |
| N-H | [NH]COO + [H] (hydrogen atom) | 102.9 |
| O-H | NCO[O] + [H] (hydrogen atom) | 85.3 |